**Calculated geometry (isolated molecules, Å, at the energy minimum)**

20
C6H12ClN
C -0.482 -0.690 1.532
C 1.015 -0.903 1.373
H -0.625 0.327 1.904
H 1.410 0.934 0.392
C 0.130 -0.312 -0.816
H 0.355 -1.082 -1.555
H -0.937 -1.386 2.233
H -1.940 -0.252 -0.039
H 1.602 -0.620 2.240
H -1.239 -1.855 -0.118
H 2.284 -0.426 -0.337
Cl 1.355 -2.658 1.117
N -0.579 2.047 -0.663
H -0.608 2.927 -1.159
H -1.508 1.899 -0.293
H -1.004 0.737 -2.307
C -0.217 0.962 -1.578
H 0.659 1.286 -2.142
C 1.343 -0.120 0.114
C -1.016 -0.813 0.102

Structure: NC[C@@H]1CC[C@@H](Cl)C1

25
C7H13N3O2
H -0.763 -2.080 -0.726
C 0.603 0.073 -1.843
C -1.644 1.114 2.379
H -0.391 0.033 -2.299
O 1.567 -1.586 -3.598
H 0.727 -2.825 -0.118
H -1.559 1.247 3.446
H -0.399 -1.363 1.575
N -0.285 0.358 0.415
C -1.427 2.311 1.489
H 1.602 1.072 -0.229
H -2.375 0.390 2.053
C 0.574 0.943 -0.603
H 0.184 1.924 -0.868
O 1.275 -3.311 -2.312
H 1.308 0.469 -2.565
H 1.260 -0.855 1.208
N 1.294 -2.111 -2.531
C 0.241 -0.943 0.800
N 1.036 -1.267 -1.458
H -1.194 3.257 1.953
C -0.402 1.223 1.552
H 0.525 1.447 2.079
C 0.259 -1.885 -0.386
H -2.018 2.364 0.588

Structure: O=[N+]([O-])N1CCN(C2CC2)CC1

28
C8H13BN2O3S
H -0.681 -0.352 4.542
H -2.472 -1.672 3.314
C 0.706 0.699 -3.302
N 1.763 1.671 -1.591
H -0.503 0.976 1.026
H 1.200 2.226 -5.200
H -1.981 -2.242 0.906
C 0.440 0.102 2.748
O -0.514 -0.428 -5.204
C -1.618 -1.331 1.375
N 1.445 1.712 -2.915
C -1.489 -1.483 2.879
C 1.483 0.370 0.464
H -0.720 -0.379 -6.140
O -0.356 -1.060 0.781
C -0.860 -0.227 3.475
O 0.662 1.573 -5.661
H -0.860 -2.350 3.090
H -1.555 0.610 3.363
C 1.258 0.627 -0.990
S 0.336 -0.391 -2.029
H -2.313 -0.516 1.135
H 2.025 1.230 0.856
B 0.260 0.608 -4.800
H 2.107 -0.516 0.595
C 0.201 0.160 1.248
H 0.846 1.055 3.089
H 1.188 -0.671 2.947

Structure: OB(O)c1nnc(C[C@@H]2CCCCO2)s1

31
C14H14O3
H 2.430 3.444 2.161
O -0.773 -2.937 0.681
C -1.298 1.321 0.365
C 1.897 2.512 2.030
H -1.258 -2.672 -2.245
H 2.090 -0.774 2.820
H -2.096 1.695 1.007
O -2.764 -0.526 0.400
C -0.038 -0.455 -1.950
H 0.596 1.537 -1.254
C -1.582 -3.062 -0.201
O -2.458 -4.082 -0.247
H 0.277 -1.188 -2.687
H 1.980 0.121 -3.585
C -1.089 -0.817 -1.182
C 0.512 0.124 1.684
H 3.326 1.349 3.135
H 0.323 3.407 0.883
C 0.006 1.298 1.131
C -1.725 -2.161 -1.402
C 0.710 2.490 1.310
H -1.220 2.000 -0.486
H 2.374 1.783 -2.877
C 1.761 0.895 -2.860
H -2.787 -2.067 -1.619
C 0.769 0.752 -1.971
C 1.705 0.146 2.402
H -0.007 -0.817 1.551
C 2.400 1.336 2.578
H -2.291 -4.618 0.540
C -1.771 -0.035 -0.111

Structure: C=C/C=C(/CC(=O)O)C(=O)Cc1ccccc1

27
C7H15F2NO2
H 2.876 -0.288 0.076
C 0.403 0.507 -2.265
H 2.343 -0.614 3.000
H -0.626 1.600 1.387
H 0.842 -1.538 2.879
H 2.937 0.934 1.361
C 2.283 0.452 0.636
C 1.670 -1.121 2.310
H -0.265 -0.185 -2.775
H 1.919 1.208 -0.055
F -2.301 1.884 0.346
O -1.684 -0.718 -0.837
O -0.212 1.065 -1.115
H 1.331 -0.010 -2.017
H -3.142 -0.886 -2.213
H 2.222 -1.947 1.837
N 1.168 -0.165 1.338
H -3.566 0.166 -0.845
F -2.039 0.244 1.761
C -2.775 -0.122 -1.534
H 0.628 1.345 -2.918
C -0.770 0.138 -0.220
H 0.736 -1.397 -0.352
H -2.455 0.752 -2.098
C -1.387 1.028 0.867
C 0.233 -0.816 0.436
H -0.369 -1.516 1.011

Structure: COC(CN(C)C)(OC)C(F)F

25
C11H11FN2
H -1.705 -3.182 0.844
H -1.058 -1.124 2.220
C -0.026 -1.024 0.288
H -0.418 -3.106 2.061
H 1.307 1.424 -2.470
C 0.769 3.247 -1.496
C 0.340 1.086 -0.563
H 0.158 4.976 -0.373
C 0.855 1.889 -1.608
N 0.436 -0.265 -0.688
N 0.143 -2.380 0.169
C -0.251 1.718 0.558
H -0.212 -2.896 -1.856
C 0.587 -2.903 -1.108
H -0.770 3.593 1.483
C -0.764 0.873 1.572
H 1.403 -2.298 -1.486
C -0.664 -0.480 1.451
H -1.236 1.310 2.442
H -0.333 -4.296 0.774
C 0.191 3.897 -0.396
H 0.928 -3.926 -0.962
F 1.261 4.017 -2.483
C -0.627 -3.276 1.006
C -0.315 3.126 0.620

Structure: CN(C)c1ccc2ccc(F)cc2n1